# Isomers, computed (isolated molecules, 298.15 K)

## C12H12N2 (±3 kJ/mol)

isomer                       ΔH relative to the lowest isomer listed (kJ/mol)
CC#CC[C@@H](C#N)c1ccc(N)cc1  0.0
C#CCC[C@@H](C#N)c1ccc(N)cc1  9.9
C#C[C@@H](CN)Cc1ccc(C#N)cc1  26.0
C#CC[C@@H](CN)c1ccc(C#N)cc1  30.3

## C15H27N3O (±1.2 kJ/mol)

isomer                                           ΔH relative to the lowest isomer listed (kJ/mol)
C=C[C@@H]1NCC[C@@H]2CCCNCC[C@H]2[C@@H]1NC(C)=O   0.0
C=C[C@@H]1NCC[C@@H]2CCCNCC[C@@H]2[C@@H]1NC(C)=O  4.4
C=C[C@@H]1NCC[C@H]2CCCNCC[C@@H]2[C@@H]1NC(C)=O   10.7
C=C[C@@H]1NCC[C@@H]2CCCNCC[C@@H]2[C@H]1NC(C)=O   12.6

## C13H21N3O3 (±1.2 kJ/mol)

isomer                                           ΔH relative to the lowest isomer listed (kJ/mol)
CC(C)[C@@H]1CC[C@@H](C)N1[C@H](O/C=N\O)c1ccno1   0.0
CC(C)[C@@H]1CC[C@@H](C)N1[C@H](O/C=N/O)c1ccno1   1.8
CC(C)[C@@H]1CC[C@@H](C)N1[C@@H](O/C=N/O)c1ccno1  6.5
CC(C)[C@@H]1CC[C@@H](C)N1[C@@H](O/C=N\O)c1ccno1  10.8

## C6H11BrS (±1.5 kJ/mol)

isomer              ΔH relative to the lowest isomer listed (kJ/mol)
CSC[C@@H](Br)C1CC1  0.0
S[C@@H](Br)CCC1CC1  1.5

## C16H29N2O4P (±1.4 kJ/mol)

isomer                                                                    ΔH relative to the lowest isomer listed (kJ/mol)
CC(=O)[C@@H]1CCC[C@@H](O[C@@H]([C@@H]2C[C@@H]([N+](=O)[O-])CCN2)P(C)C)C1  0.0
CC(=O)[C@@H]1CCC[C@@H](O[C@H]([C@H]2C[C@@H]([N+](=O)[O-])CCN2)P(C)C)C1    3.6
CC(=O)[C@@H]1CCC[C@@H](O[C@@H]([C@@H]2C[C@H]([N+](=O)[O-])CCN2)P(C)C)C1   18.0

## C8H8N4O5S (±3 kJ/mol)

isomer                           ΔH relative to the lowest isomer listed (kJ/mol)
CC(=O)Nc1ccoc1S(=O)(=O)Cc1nnno1  0.0
COc1cccc(Oc2nnno2)c1S(N)(=O)=O   42.1